Geometry, calculated (isolated molecules, Å, at the energy minimum)

40
C13H24N2S
C -0.5938 1.5853 -3.8327
H 0.5803 0.9029 -0.8767
C 1.2068 -0.9043 0.8337
H -0.8451 0.8010 -4.5499
C -1.1289 0.0629 -1.8441
C 0.4057 0.1883 1.5680
H -3.1022 0.1455 -1.0585
H -1.2981 -0.7475 -2.5618
H -0.2146 -1.8498 -0.4393
C 0.9552 0.3437 2.9867
H 1.9761 0.7285 2.9142
H 0.3710 1.0965 3.5215
H 2.8114 -1.6960 2.8666
C 0.3417 -0.0131 -1.4215
H 1.4374 -0.8403 4.7280
N -1.0247 -0.1250 1.5914
C 0.9839 -0.9780 3.7445
C 1.7643 -2.0054 2.9337
H -1.3787 0.0704 2.5166
H 1.4178 -1.8682 -1.0497
H 2.2359 -0.5363 0.7428
H 0.3125 -2.5225 1.6193
H -1.2072 2.2146 -1.8692
C 0.9049 1.5575 -3.5786
H -0.0326 -1.3465 3.9064
H -2.4720 1.4401 -2.8047
C 0.6780 -1.2346 -0.5588
C -1.8676 0.5940 0.6282
H -2.1952 -1.2116 -0.4409
H 0.5630 1.1482 1.0606
C -2.1182 -0.1520 -0.6857
H 1.7482 -2.9805 3.4202
C -1.4091 1.3871 -2.5590
H 1.4654 1.6767 -4.5051
S 1.4418 -0.0110 -2.8653
H -0.8603 2.5422 -4.2884
H -2.8360 0.7306 1.1100
N 1.2605 -2.1615 1.5745
H 1.1957 2.3674 -2.9054
H -1.4732 1.6005 0.4288
SMILES: C1CS[C@@H]2C[C@@H]3NCCC[C@@H]3NCC[C@H]2C1